Calculated electron affinities of radicals (gas phase, 298.15 K, from a machine-learned potential, ±0.03 eV)

radical	anion	electron affinity (eV)
c1cc2c(cc1[N]CC1CCCC3CSCC13)CCCC2	c1cc2c(cc1[N-]CC1CCCC3CSCC13)CCCC2	1.797